Reaction enthalpies from bond strengths (computed, isolated molecules, 298.15 K, bond dissociation enthalpies in kcal/mol, ±0.5 kcal/mol)

C=CC1CC(C)OC1=O + hydrogen peroxide (OO) -> C=CC1CC(CO)OC1=O + water (O): ΔH -61.7 kcal/mol
  broken: C-H in C=CC1CC(C)OC1=O 103.1, O-O in hydrogen peroxide (OO) 50.1
  formed: C-O in C=CC1CC(CO)OC1=O 96.3, H-O in water (O) 118.6